# Computed tautomeric equilibria (gas phase, 298.15 K, ±0.6 kcal/mol)

tautomer A	tautomer B	ΔH (A to B) (kcal/mol)	ΔG (A to B) (kcal/mol)	B at equilibrium (%)
CSC(CN=C(C)O)=C(O)NCS	CSC(CNC(C)=O)C(=O)NCS	-31.9	-32.0	>99
C=C(O)NCC(SC)C(O)=NCS	CSC(CNC(C)=O)C(=O)NCS	-39.7	-40.1	>99
CSC(CNC(C)=O)=C(O)NCS	CSC(CNC(C)=O)C(=O)NCS	-12.8	-13.5	>99
CSC(CNC(C)=O)C(O)=NCS	CSC(CNC(C)=O)C(=O)NCS	-13.8	-13.9	>99
CSC(CO)C(O)=NCC(C)C	CSC(CO)C(=O)NCC(C)C	-12.8	-12.8	>99
CSC(CO)=C(O)NCC(C)C	CSC(CO)C(=O)NCC(C)C	-21.3	-20.8	>99
CSC(COC(C)=O)=C(O)NCCN	CSC(COC(C)=O)C(=O)NCCN	-13.4	-13.9	>99
C=C(O)OCC(SC)C(O)=NCCN	CSC(COC(C)=O)C(=O)NCCN	-35.5	-37.8	>99
CSC(COC(C)=O)C(O)=NCCN	CSC(COC(C)=O)C(=O)NCCN	-12.6	-12.9	>99
C=C(O)OCC(SC)=C(O)NCCN	CSC(COC(C)=O)C(=O)NCCN	-43.2	-44.2	>99
CSCC(CO)=C(O)NCN(C)C	CSCC(CO)C(=O)NCN(C)C	-19.3	-19.0	>99
CSCC(CO)C(O)=NCN(C)C	CSCC(CO)C(=O)NCN(C)C	-13.4	-13.6	>99
CSCNC(O)=C(C)CO	CSCNC(=O)C(C)CO	-26.0	-25.4	>99
CSCN=C(O)C(C)CO	CSCNC(=O)C(C)CO	-14.5	-14.6	>99
CSCNC(O)=C(CN(C)C)C(C)(C)C	CSCNC(=O)C(CN(C)C)C(C)(C)C	-25.1	-25.0	>99
CSCN=C(O)C(CN(C)C)C(C)(C)C	CSCNC(=O)C(CN(C)C)C(C)(C)C	-12.7	-12.8	>99
CSCNC(O)=C(CN)C1CC1	CSCNC(=O)C(CN)C1CC1	-23.8	-23.5	>99
CSCN=C(O)C(CN)C1CC1	CSCNC(=O)C(CN)C1CC1	-12.8	-12.6	>99
N#CCC(C(=O)O)C(O)=NCCN	N#CCC(C(=O)O)C(=O)NCCN	-5.3	-6.9	>99
N#CCC(C(O)=NCCN)=C(O)O	N#CCC(C(=O)O)C(=O)NCCN	-15.6	-16.6	>99
N#CCC(C(=O)NCCN)=C(O)O	N#CCC(C(=O)O)C(=O)NCCN	-8.0	-8.3	>99
N#CCC(C(=O)O)=C(O)NCCN	N#CCC(C(=O)O)C(=O)NCCN	-5.6	-6.5	>99